Heats of reaction, computed (isolated molecules, 298.15 K, from a machine-learned potential, ±0.9 kcal/mol)

| reaction | type | heat of reaction (kcal/mol) | Gibbs energy of reaction (kcal/mol) |
| --- | --- | --- | --- |
| OC(CS)c1cnsn1 → SC=Cc1cnsn1 + O | loss of water | 6.9 | -4.3 |
| OC(CS)c1cnsn1 + C → Cc1cnsn1 + OCCS | exchange of groups with methane | 5.7 | 2.6 |
| OC(Cc1cccc2c1CC2)C(F)F → FC(F)=CCc1cccc2c1CC2 + O | loss of water | 16.4 | 4.7 |
| OC(Cc1cccc2c1CC2)C(F)F + ClCl → OC(Cc1ccc(Cl)c2c1CC2)C(F)F + Cl | chlorination of the aromatic ring | -29.8 | -29.3 |
| OC(Cc1nnc2n[nH]nc2n1)C(F)F + C → CC(O)C(F)F + Cc1nnc2n[nH]nc2n1 | exchange of groups with methane | 2.3 | -1.3 |
| OC(Cc1nnc2n[nH]nc2n1)C(F)F + ClCl → OC(C(F)F)C(Cl)c1nnc2n[nH]nc2n1 + Cl | chlorination of a saturated carbon | -24.2 | -23.8 |
| OC(Cc1nnco1)Oc1cc2c(c3[nH]cnc13)CC2 → O=C(Cc1nnco1)Oc1cc2c(c3[nH]cnc13)CC2 + [H][H] | loss of hydrogen from the alcohol | 12.3 | 2.6 |
| OC(Cc1nnco1)Oc1cc2c(c3[nH]cnc13)CC2 + ClCl → OC(Cc1nnco1)Oc1cc2c(c3[nH]c(Cl)nc13)CC2 + Cl | chlorination of the aromatic ring | -26.7 | -26.3 |
| OC(Cl)(c1nnsn1)C1(SCc2nnon2)CC1 + ClCl → OC(Cl)(c1nnsn1)C1(SC(Cl)c2nnon2)CC1 + Cl | chlorination of a saturated carbon | -23.3 | -22.8 |
| OC(Cl)(c1nnsn1)C1(SCc2nnon2)CC1 + [H][H] → CCC(SCc1nnon1)C(O)(Cl)c1nnsn1 | opening of the three-membered ring with hydrogen | -35.7 | -27.6 |
| OC(Cn1cccc1)OCc1nnno1 + O[N+](=O)[O-] → O=[N+]([O-])c1ccn(CC(O)OCc2nnno2)c1 + O | nitration of the aromatic ring with nitric acid | -29.8 | -28.2 |
| OC(Cn1cccc1)OCc1nnno1 + ClCl → OC(Cl)(Cn1cccc1)OCc1nnno1 + Cl | chlorination of a saturated carbon | -30.8 | -30.3 |
| OC(F)(F)c1nnon1 + C → Cc1nnon1 + OC(F)F | exchange of groups with methane | -6.4 | -8.8 |
| OC(F)c1cnc(Cl)c(C(F)(F)F)c1 + C → Cc1cc(C(O)F)cnc1Cl + FC(F)F | exchange of groups with methane | -0.5 | -2.5 |
| OC(F)c1cnc(Cl)c(C(F)(F)F)c1 + ClCl → OC(F)(Cl)c1cnc(Cl)c(C(F)(F)F)c1 + Cl | chlorination of a saturated carbon | -31.2 | -30.2 |
| OC(N=Cc1ccccn1)c1ccccc1 + O[N+](=O)[O-] → O=[N+]([O-])c1ccc(C(O)N=Cc2ccccn2)cc1 + O | nitration of the aromatic ring with nitric acid | -30.3 | -28.9 |
| OC(N=Cc1ccccn1)c1ccccc1 + ClCl → OC(Cl)(N=Cc1ccccn1)c1ccccc1 + Cl | chlorination of a saturated carbon | -32.4 | -31.4 |
| OC(NC1CCCN1)c1nnc2ccccc2n1 + ClCl → OC(NC1CCCN1)c1nnc2c(Cl)cccc2n1 + Cl | chlorination of the aromatic ring | -26.2 | -25.6 |
| OC(NC1CCCN1)c1nnc2ccccc2n1 + O[N+](=O)[O-] → O=[N+]([O-])c1ccc2nc(C(O)NC3CCCN3)nnc2c1 + O | nitration of the aromatic ring with nitric acid | -26.9 | -25.1 |
| OC(Nc1nn[nH]n1)C(F)F → O=C(Nc1nn[nH]n1)C(F)F + [H][H] | loss of hydrogen from the alcohol | 12.5 | 3.2 |
| OC(Nc1nn[nH]n1)C(F)F → FC(F)=CNc1nn[nH]n1 + O | loss of water | 20.2 | 7.9 |
| OC(O)(NC1CCCC(C(F)(F)F)C1)c1ccnnc1 + C → Cc1ccnnc1 + OC(O)NC1CCCC(C(F)(F)F)C1 | exchange of groups with methane | 4.2 | 0.1 |
| OC(O)(NC1CCCC(C(F)(F)F)C1)c1ccnnc1 + ClCl → OC(O)(NC1(Cl)CCCC(C(F)(F)F)C1)c1ccnnc1 + Cl | chlorination of a saturated carbon | -35.8 | -34.5 |